**Calculated electron affinities of radicals (gas phase, 298.15 K, ±1.9 kJ/mol)**

radical	anion	electron affinity (kJ/mol)
[CH2]S(=O)(=O)CC=NO	[CH2-]S(=O)(=O)CC=NO	236.7
CS(=O)(=O)[CH]C=NO	CS(=O)(=O)[CH-]C=NO	245.3
CS(=O)(=O)CC=N[O]	CS(=O)(=O)CC=N[O-]	231.7